## Reaction energies, computed (gas phase, 298.15 K, ±4 kJ/mol)

| reaction | heat of reaction (kJ/mol) |
| --- | --- |
| COc1c(Cc2nc(Cl)co2)nnnc1C(F)(F)F + ClCl -> COc1c(C(Cl)c2nc(Cl)co2)nnnc1C(F)(F)F + Cl | -93 |
| COc1c(Cc2nc(Cl)co2)nnnc1C(F)(F)F + ClCl -> COc1c(Cc2nc(Cl)c(Cl)o2)nnnc1C(F)(F)F + Cl | -103 |
| Oc1cc(Cl)ccc1C(F)(F)F + ClCl -> Oc1c(C(F)(F)F)ccc(Cl)c1Cl + Cl | -116 |
| Oc1cc(Cl)ccc1C(F)(F)F + ClCl -> Oc1cc(Cl)c(Cl)cc1C(F)(F)F + Cl | -108 |
| CC(C)(C)c1cccc(-c2ccc(Cl)cc2)c1 + O[N+](=O)[O-] -> CC(C)(C)c1ccc([N+](=O)[O-])c(-c2ccc(Cl)cc2)c1 + O | -110 |
| CC(C)(C)c1cccc(-c2ccc(Cl)cc2)c1 + C -> CC + CC(C)c1cccc(-c2ccc(Cl)cc2)c1 | 16 |
| CSc1cccc(B(O)O)c1N + O[N+](=O)[O-] -> CSc1ccc([N+](=O)[O-])c(B(O)O)c1N + O | -113 |
| CSc1cccc(B(O)O)c1N + OO -> CS(=O)c1cccc(B(O)O)c1N + O | -209 |